Computed bond lengths and angles (isolated molecules, atoms numbered as in the SMILES, hydrogens last)

O=[N+]([O-])c1ccc(C2=CCC[C@@H]2C(F)(F)F)cc1:

bond: length (Å)
- O1=N2: 1.222
- N2-O3: 1.222
- N2-C4: 1.466
- C4:C5: 1.387
- C5:C6: 1.385
- C6:C7: 1.401
- C7-C8: 1.470
- C8=C9: 1.341
- C9-C10: 1.499
- C10-C11: 1.537
- C11-C12: 1.540
- C12-C13: 1.514
- C13-F14: 1.339
- C13-F15: 1.340
- C13-F16: 1.338
- C7:C17: 1.399
- C17:C18: 1.387
- C18:C4: 1.385
- C12-C8: 1.518
- C5-H19: 1.078
- C6-H20: 1.080
- C9-H21: 1.081
- C10-H22: 1.089
- C10-H23: 1.092
- C11-H24: 1.087
- C11-H25: 1.088
- C12-H26: 1.090
- C17-H27: 1.080
- C18-H28: 1.078

angle: value (degrees)
- O1-N2-O3: 124.8
- O1-N2-C4: 117.6
- O3-N2-C4: 117.6
- N2-C4-C5: 119.0
- N2-C4-C18: 119.0
- C5-C4-C18: 122.0
- C4-C5-C6: 118.6
- C5-C6-C7: 121.2
- C6-C7-C8: 120.5
- C6-C7-C17: 118.5
- C8-C7-C17: 121.0
- C7-C8-C9: 126.1
- C7-C8-C12: 123.8
- C9-C8-C12: 110.1

CC[C@@H]1[C@@H]2CC[C@@H]2[C@@H]1OC:

bond: length (Å)
- C1-C2: 1.523
- C2-C3: 1.516
- C3-C4: 1.558
- C4-C5: 1.539
- C5-C6: 1.549
- C6-C7: 1.548
- C7-C8: 1.541
- C8-O9: 1.404
- O9-C10: 1.410
- C8-C3: 1.548
- C7-C4: 1.572
- C1-H11: 1.091
- C1-H12: 1.091
- C1-H13: 1.089
- C2-H14: 1.091
- C2-H15: 1.091
- C3-H16: 1.091
- C4-H17: 1.087
- C5-H18: 1.089
- C5-H19: 1.089
- C6-H20: 1.089
- C6-H21: 1.088
- C7-H22: 1.087
- C8-H23: 1.097
- C10-H24: 1.094
- C10-H25: 1.086
- C10-H26: 1.095

angle: value (degrees)
- C1-C2-C3: 111.4
- C2-C3-C4: 118.2
- C2-C3-C8: 117.4
- C4-C3-C8: 89.7
- C3-C4-C5: 116.4
- C3-C4-C7: 89.3
- C5-C4-C7: 89.6
- C4-C5-C6: 90.0
- C5-C6-C7: 90.2
- C6-C7-C8: 114.1
- C6-C7-C4: 88.8
- C8-C7-C4: 89.5
- C7-C8-O9: 118.1
- C7-C8-C3: 90.8

CC[C@@H]1[C@@H]2CC[C@@H]2[C@H]1OC:

bond: length (Å)
- C1-C2: 1.523
- C2-C3: 1.513
- C3-C4: 1.543
- C4-C5: 1.553
- C5-C6: 1.552
- C6-C7: 1.535
- C7-C8: 1.554
- C8-O9: 1.403
- O9-C10: 1.410
- C8-C3: 1.534
- C7-C4: 1.566
- C1-H11: 1.091
- C1-H12: 1.090
- C1-H13: 1.089
- C2-H14: 1.092
- C2-H15: 1.093
- C3-H16: 1.094
- C4-H17: 1.087
- C5-H18: 1.089
- C5-H19: 1.087
- C6-H20: 1.091
- C6-H21: 1.089
- C7-H22: 1.087
- C8-H23: 1.100
- C10-H24: 1.094
- C10-H25: 1.086
- C10-H26: 1.095

angle: value (degrees)
- C1-C2-C3: 111.6
- C2-C3-C4: 120.7
- C2-C3-C8: 120.2
- C4-C3-C8: 89.2
- C3-C4-C5: 116.3
- C3-C4-C7: 89.8
- C5-C4-C7: 88.2
- C4-C5-C6: 90.3
- C5-C6-C7: 89.4
- C6-C7-C8: 114.0
- C6-C7-C4: 90.4
- C8-C7-C4: 87.7
- C7-C8-O9: 117.4
- C7-C8-C3: 90.6